**Conformers of CO[C@@H](N)C(=O)OCc1ccccc1 (calculated, gas phase, atoms numbered as in the SMILES, hydrogens last, machine-learned potential, ±0.1 kcal/mol)**

{"conformer": "1", "shape": "C1-O2-C3-N4 176°; O2-C3-N4-H19 -53°; O2-C3-C5-O6 -74°; C3-C5-O7-C8 -173°; C5-O7-C8-C9 85°", "relative_energy_kcal_per_mol": 0.00}
{"conformer": "2", "shape": "C1-O2-C3-N4 178°; O2-C3-N4-H19 59°; O2-C3-C5-O6 111°; C3-C5-O7-C8 171°; C5-O7-C8-C9 -81°", "relative_energy_kcal_per_mol": 0.18}
{"conformer": "3", "shape": "C1-O2-C3-N4 167°; O2-C3-N4-H19 -57°; O2-C3-C5-O6 98°; C3-C5-O7-C8 179°; C5-O7-C8-C9 175°", "relative_energy_kcal_per_mol": 1.27}
{"conformer": "4", "shape": "C1-O2-C3-N4 165°; O2-C3-N4-H19 -57°; O2-C3-C5-O6 98°; C3-C5-O7-C8 177°; C5-O7-C8-C9 -178°", "relative_energy_kcal_per_mol": 1.28}
{"conformer": "5", "shape": "C1-O2-C3-N4 165°; O2-C3-N4-H19 61°; O2-C3-C5-O6 96°; C3-C5-O7-C8 -179°; C5-O7-C8-C9 76°", "relative_energy_kcal_per_mol": 1.40}